## Vibrations, calculated (gas phase, harmonic)

### COC(=O)[C@@H]1CC[C@@H]2CC[C@@H](C=O)C[C@@H]2N1CCO, C14H23NO4

Harmonic vibrations (cm^-1): 16, 42, 46, 76, 98, 118, 126, 146, 155, 174, 182, 193, 233, 257, 259, 316, 331, 336, 347, 369, 392, 424, 434, 471, 498, 536, 563, 603, 635, 643, 664, 727, 754, 786, 812, 816, 872, 878, 883, 911, 918, 948, 954, 971, 982, 1018, 1035, 1053, 1065, 1079, 1086, 1106, 1113, 1120, 1127, 1144, 1164, 1183, 1186, 1215, 1220, 1232, 1235, 1246, 1256, 1272, 1282, 1297, 1315, 1322, 1331, 1345, 1349, 1364, 1372, 1376, 1380, 1385, 1392, 1399, 1410, 1410, 1423, 1430, 1437, 1478, 1486, 1491, 1496, 1497, 1497, 1504, 1508, 1508, 1519, 1774, 1782, 2908, 2913, 3004, 3007, 3016, 3018, 3021, 3022, 3030, 3037, 3048, 3055, 3065, 3068, 3069, 3085, 3086, 3095, 3110, 3120, 3151, 3182, 3698
Zero-point energy: 230.8 kcal/mol
Entropy at 298.15 K (vibrations below 60 cm^-1 counted as 60): 574.2 J/(mol K)
Rotational constants (GHz): 0.562, 0.291, 0.254

### COC(=O)[C@@H]1CC[C@@H]2CC[C@H](C=O)C[C@@H]2N1CCO, C14H23NO4

Harmonic vibrations (cm^-1): 38, 51, 68, 78, 86, 125, 128, 143, 158, 168, 192, 205, 225, 232, 253, 281, 295, 342, 356, 364, 381, 404, 407, 423, 446, 472, 526, 559, 581, 621, 648, 703, 762, 794, 817, 836, 851, 877, 898, 917, 931, 938, 961, 980, 986, 1012, 1029, 1031, 1062, 1074, 1078, 1109, 1111, 1122, 1136, 1153, 1171, 1184, 1194, 1205, 1209, 1217, 1225, 1232, 1264, 1272, 1280, 1295, 1318, 1328, 1338, 1348, 1357, 1363, 1368, 1373, 1385, 1388, 1392, 1403, 1413, 1416, 1426, 1431, 1450, 1476, 1480, 1486, 1492, 1495, 1501, 1505, 1508, 1514, 1520, 1779, 1788, 2893, 2964, 2983, 2999, 3012, 3017, 3028, 3032, 3043, 3049, 3051, 3053, 3064, 3071, 3079, 3081, 3085, 3090, 3099, 3114, 3150, 3176, 3813
Zero-point energy: 230.4 kcal/mol
Entropy at 298.15 K (vibrations below 60 cm^-1 counted as 60): 579.8 J/(mol K)
Rotational constants (GHz): 0.535, 0.284, 0.254

### OB(O)[C@@H]1CC[C@@H]2CCCCC[C@@H]2[C@@H](/N=C/c2ccnnn2)C1, C16H25BN4O2

Harmonic vibrations (cm^-1): 24, 32, 35, 46, 54, 77, 103, 104, 133, 160, 172, 196, 238, 242, 262, 271, 297, 307, 325, 339, 352, 393, 402, 404, 440, 459, 480, 486, 510, 528, 538, 553, 564, 616, 634, 665, 681, 706, 737, 766, 796, 805, 806, 833, 862, 872, 884, 887, 931, 950, 953, 969, 977, 982, 995, 1009, 1014, 1016, 1018, 1031, 1035, 1048, 1053, 1070, 1085, 1089, 1108, 1124, 1128, 1150, 1152, 1167, 1177, 1200, 1228, 1231, 1247, 1252, 1260, 1266, 1281, 1304, 1310, 1320, 1324, 1331, 1338, 1339, 1364, 1366, 1376, 1380, 1386, 1390, 1394, 1396, 1401, 1404, 1406, 1418, 1429, 1437, 1485, 1490, 1494, 1496, 1500, 1510, 1512, 1514, 1578, 1614, 1697, 2955, 2982, 2990, 3004, 3006, 3015, 3016, 3025, 3025, 3030, 3035, 3043, 3045, 3055, 3056, 3060, 3063, 3076, 3087, 3090, 3092, 3200, 3224, 3851, 3884
Zero-point energy: 258.6 kcal/mol
Entropy at 298.15 K (vibrations below 60 cm^-1 counted as 60): 627.2 J/(mol K)
Rotational constants (GHz): 0.339, 0.164, 0.125